# Calculated acidities of CS(=O)(=O)C1CC(Br)CCC1=O (gas phase, 298.15 K, machine-learned potential, ±2 kJ/mol)

| ion formed | atom | deprotonation enthalpy (kJ/mol) |
| --- | --- | --- |
| CS(=O)(=O)[C-]1CC(Br)CCC1=O | C | 1401 |
| CS(=O)(=O)C1CC(Br)C[CH-]C1=O | C | 1439 |
| [CH2-]S(=O)(=O)C1CC(Br)CCC1=O | C | 1480 |